**Computed reaction thermochemistry (isolated molecules, 298.15 K, ±3 kJ/mol)**

| reaction | type | heat of reaction (kJ/mol) | ΔG (kJ/mol) |
| --- | --- | --- | --- |
| NCc1cccc(C(=O)NCC=O)c1 + methanol (CO) → COC(O)CNC(=O)c1cccc(CN)c1 | addition of methanol to the carbonyl group | -59.1 | -1.0 |
| NCc1cccc(C(=O)NCC=O)c1 + methane (C) → formaldehyde (C=O) + CCNC(=O)c1cccc(CN)c1 | exchange of groups with methane | 44.9 | 38.8 |
| CC1CCCCC1c1ccccc1 + nitric acid (O[N+](=O)[O-]) → CC1CCCCC1c1ccc([N+](=O)[O-])cc1 + water (O) | nitration of the aromatic ring with nitric acid | -121.1 | -114.2 |
| CC1CCCCC1c1ccccc1 + chlorine (ClCl) → CC1(Cl)CCCCC1c1ccccc1 + hydrogen chloride (Cl) | chlorination of a saturated carbon | -136.5 | -131.2 |
| CSCOC(=O)NCC(C)=O + hydroxylamine (NO) → CSCOC(=O)NCC(C)=NO + water (O) | oxime formation | -41.4 | -32.8 |
| CSCOC(=O)NCC(C)=O + methane (C) → ethane (CC) + CSCOC(=O)NCC=O | exchange of groups with methane | 43.7 | 39.2 |
| COc1ccnc(Cl)c1 + nitric acid (O[N+](=O)[O-]) → COc1ccnc(Cl)c1[N+](=O)[O-] + water (O) | nitration of the aromatic ring with nitric acid | -82.0 | -77.9 |
| COc1ccnc(Cl)c1 + chlorine (ClCl) → COc1cc(Cl)nc(Cl)c1 + hydrogen chloride (Cl) | chlorination of the aromatic ring | -124.4 | -122.4 |